Calculated bonds broken and formed (isolated molecules, 298.15 K, bond dissociation enthalpies in kcal/mol, ±0.5 kcal/mol)

C=CCC(C#N)P(C)C + chloromethane (CCl) -> methane (C) + C=CCC(Cl)(C#N)P(C)C; broken H-C in C=CCC(C#N)P(C)C 88.9, C-Cl in chloromethane (CCl) 83.6; formed H-C in methane (C) 104.7, C-Cl in C=CCC(Cl)(C#N)P(C)C 68.8; ΔH 172.5 - 173.5 = -1.0 kcal/mol

CC(=O)N(C)CC(N)=O + hydrogen bromide (Br) -> NBr + CC(=O)N(C)CC=O; broken N-C in CC(=O)N(C)CC(N)=O 101.2, Br-H in hydrogen bromide (Br) 87.2; formed N-Br in NBr 52.1, C-H in CC(=O)N(C)CC=O 89.3; ΔH 188.4 - 141.4 = 47.0 kcal/mol

O=C(S)CF + hydrogen bromide (Br) -> O=C(S)Br + fluoromethane (CF); broken C-C in O=C(S)CF 79.9, Br-H in hydrogen bromide (Br) 87.2; formed C-Br in O=C(S)Br 62.1, C-H in fluoromethane (CF) 101.0; ΔH 167.1 - 163.1 = 4.0 kcal/mol

O=C(CCO)OCO + hydrogen chloride (Cl) -> O=C(CCO)OCCl + water (O); broken C-O in O=C(CCO)OCO 98.5, Cl-H in hydrogen chloride (Cl) 103.0; formed C-Cl in O=C(CCO)OCCl 82.4, O-H in water (O) 118.6; ΔH 201.5 - 201.0 = 0.5 kcal/mol